Computed molecules in contact (gas phase, best geometry found, against the relaxed molecules far apart, ±0.1 kcal/mol)

pair: energy gained on contact (kcal/mol) | closest contact
methanol (CO) with nitrogen (N#N): 1.3 | H···N 2.39 Å
aniline (Nc1ccccc1) with methylphosphine (CP): 3.8 | N···H 2.62 Å
OCCC(=S)Br with chlorobenzene (Clc1ccccc1): 5.1 | H···Cl 2.47 Å
C#CC(C)(C)C with aniline (Nc1ccccc1): 5.2 | C···H 2.49 Å